Molecules relaxed and distorted, calculated positions (Å). Atoms in the order of the SMILES, hydrogens last

**C=CC/C(=C\C1CC1)C1CC1**

26.5 kcal/mol higher:
atom x y z
C1 0.265 -2.691 -0.997
C2 -0.942 -2.227 -1.102
C3 -1.381 -0.921 -0.507
C4 -0.481 -0.175 0.330
C5 0.435 0.607 -0.145
C6 0.719 1.006 -1.507
C7 2.190 1.369 -1.906
C8 1.136 2.473 -1.769
C9 -0.557 -0.533 1.801
C10 -0.140 0.378 2.862
C11 -1.577 0.162 2.671
H12 0.990 -2.139 -0.431
H13 0.569 -3.662 -1.402
H14 -1.746 -2.789 -1.633
H15 -2.267 -1.106 0.024
H16 -1.660 -0.277 -1.369
H17 1.137 1.106 0.731
H18 0.123 0.642 -2.303
H19 2.925 1.288 -1.139
H20 2.361 1.078 -2.866
H21 1.262 3.206 -0.970
H22 0.769 2.925 -2.675
H23 -0.516 -1.572 1.988
H24 0.331 -0.121 3.822
H25 0.322 1.276 2.652
H26 -2.106 -0.381 3.410
H27 -2.128 1.017 2.203

Relaxed:
atom x y z
C1 0.301 -2.679 -0.965
C2 -0.942 -2.214 -1.062
C3 -1.425 -0.889 -0.531
C4 -0.449 -0.187 0.375
C5 0.482 0.665 -0.072
C6 0.706 1.055 -1.474
C7 2.119 1.364 -1.908
C8 1.124 2.475 -1.776
C9 -0.571 -0.548 1.813
C10 -0.103 0.358 2.910
C11 -1.579 0.173 2.674
H12 1.078 -2.110 -0.471
H13 0.569 -3.639 -1.382
H14 -1.689 -2.814 -1.572
H15 -2.355 -1.056 0.019
H16 -1.695 -0.254 -1.379
H17 1.162 1.110 0.648
H18 0.087 0.573 -2.216
H19 2.891 1.287 -1.157
H20 2.415 1.059 -2.901
H21 1.224 3.144 -0.935
H22 0.743 2.929 -2.678
H23 -0.486 -1.610 2.010
H24 0.330 -0.096 3.787
H25 0.321 1.312 2.635
H26 -2.147 -0.400 3.392
H27 -2.108 0.996 2.215

**Nc1ccc(/C=C(\O)CS)cc1**

Relaxed:
atom x y z
N1 -1.432 3.070 -2.825
C2 -1.036 2.156 -1.844
C3 -0.083 1.176 -2.127
C4 0.360 0.302 -1.145
C5 -0.137 0.375 0.163
C6 0.265 -0.508 1.254
C7 1.099 -1.559 1.239
O8 1.748 -1.964 0.111
C9 1.425 -2.331 2.477
S10 1.305 -4.133 2.235
C11 -1.088 1.368 0.434
C12 -1.532 2.244 -0.544
H13 -2.342 3.471 -2.668
H14 -1.344 2.727 -3.765
H15 0.320 1.102 -3.130
H16 1.097 -0.443 -1.395
H17 -0.165 -0.277 2.221
H18 2.009 -2.885 0.246
H19 2.470 -2.180 2.757
H20 0.797 -2.018 3.305
H21 0.019 -4.146 1.863
H22 -1.489 1.452 1.436
H23 -2.265 3.002 -0.298

8.0 kcal/mol higher:
atom x y z
N1 -1.433 3.041 -2.845
C2 -1.048 2.177 -1.844
C3 -0.064 1.179 -2.145
C4 0.350 0.319 -1.183
C5 -0.141 0.386 0.133
C6 0.325 -0.515 1.255
C7 1.087 -1.566 1.221
O8 1.726 -1.998 0.119
C9 1.397 -2.330 2.461
S10 1.252 -4.148 2.221
C11 -1.056 1.364 0.420
C12 -1.524 2.240 -0.537
H13 -2.335 3.459 -2.697
H14 -1.362 2.714 -3.767
H15 0.347 1.122 -3.160
H16 1.094 -0.451 -1.425
H17 -0.175 -0.290 2.203
H18 2.032 -2.938 0.276
H19 2.460 -2.181 2.796
H20 0.842 -1.994 3.296
H21 -0.011 -4.122 1.824
H22 -1.478 1.437 1.444
H23 -2.218 3.011 -0.306

**C#CCCC(=O)OC(=O)CCC(=O)O**

Relaxed:
atom x y z
C1 2.737 1.094 0.656
C2 2.841 0.336 -0.274
C3 2.884 -0.581 -1.412
C4 1.714 -0.338 -2.371
C5 0.387 -0.397 -1.670
O6 -0.493 0.414 -1.753
O7 0.275 -1.528 -0.922
C8 -0.808 -1.589 -0.028
O9 -1.510 -2.549 -0.052
C10 -0.894 -0.467 0.969
C11 -2.281 0.153 0.951
C12 -2.430 1.183 2.032
O13 -1.588 1.483 2.838
O14 -3.648 1.757 2.003
H15 2.660 1.757 1.482
H16 2.852 -1.606 -1.046
H17 3.821 -0.456 -1.953
H18 1.719 -1.100 -3.152
H19 1.785 0.640 -2.837
H20 -0.701 -0.909 1.947
H21 -0.130 0.281 0.788
H22 -3.050 -0.607 1.092
H23 -2.477 0.631 -0.009
H24 -3.664 2.401 2.722

3.7 kcal/mol higher:
atom x y z
C1 2.737 1.094 0.656
C2 2.841 0.336 -0.274
C3 2.884 -0.581 -1.412
C4 1.714 -0.338 -2.371
C5 0.387 -0.397 -1.670
O6 -0.493 0.414 -1.753
O7 0.275 -1.528 -0.922
C8 -0.808 -1.589 -0.028
O9 -1.510 -2.549 -0.052
C10 -0.894 -0.467 0.969
C11 -2.281 0.153 0.951
C12 -2.430 1.183 2.032
O13 -1.588 1.483 2.838
O14 -3.648 1.757 2.003
H15 2.660 1.757 1.482
H16 2.852 -1.606 -1.046
H17 3.821 -0.456 -1.953
H18 1.719 -1.100 -3.152
H19 1.785 0.640 -2.837
H20 -0.701 -0.909 1.947
H21 -0.130 0.281 0.788
H22 -3.127 -0.683 1.105
H23 -2.477 0.631 -0.009
H24 -3.664 2.401 2.722

**OCCC[C@@H](Cl)B(O)O**

Relaxed:
atom x y z
O1 -1.311 -0.793 1.620
C2 -0.177 -1.525 1.152
C3 -0.124 -1.621 -0.362
C4 -0.255 -0.282 -1.083
C5 0.828 0.737 -0.684
Cl6 1.761 1.266 -2.142
B7 0.291 2.014 0.126
O8 -0.586 1.871 1.142
O9 0.711 3.271 -0.156
H10 -2.111 -1.223 1.309
H11 0.683 -0.980 1.542
H12 -0.163 -2.520 1.598
H13 0.822 -2.097 -0.635
H14 -0.919 -2.289 -0.706
H15 -0.196 -0.458 -2.155
H16 -1.243 0.139 -0.894
H17 1.585 0.240 -0.076
H18 -0.904 0.972 1.313
H19 1.308 3.281 -0.909

3.6 kcal/mol higher:
atom x y z
O1 -1.311 -0.793 1.620
C2 -0.177 -1.525 1.152
C3 -0.124 -1.621 -0.362
C4 -0.255 -0.282 -1.083
C5 0.828 0.737 -0.684
Cl6 1.761 1.266 -2.142
B7 0.291 2.014 0.126
O8 -0.586 1.871 1.142
O9 0.711 3.271 -0.156
H10 -2.111 -1.223 1.309
H11 0.683 -0.980 1.542
H12 -0.163 -2.520 1.598
H13 0.822 -2.097 -0.635
H14 -0.919 -2.289 -0.706
H15 -0.196 -0.458 -2.155
H16 -1.342 0.181 -0.875
H17 1.585 0.240 -0.076
H18 -0.904 0.972 1.313
H19 1.308 3.281 -0.909